# Geometry (calculated, isolated molecules, Å, at the energy minimum)

24
C8H11N3O2
H 3.340 -1.920 2.218
C -1.174 -0.440 -2.012
C -3.282 1.206 -1.676
H 3.268 0.429 1.771
C -1.191 0.379 -0.881
O 2.382 -1.032 0.612
H -2.353 1.875 0.148
H 1.563 -1.876 2.325
H 2.552 0.908 0.211
O -0.852 1.559 1.766
C 2.410 -1.999 1.650
H 1.327 1.110 2.712
H 0.598 -0.388 -0.235
H -2.226 -1.008 -3.785
N 1.231 0.652 1.823
N -0.103 0.304 -0.013
H -4.138 1.858 -1.560
H 2.360 -2.973 1.174
C -2.229 -0.377 -2.905
H -0.348 -1.116 -2.191
C 0.011 0.901 1.222
N -3.284 0.430 -2.762
C -2.282 1.229 -0.710
C 2.420 0.290 1.098
SMILES: COCNC(=O)Nc1ccncc1

28
C7H17N3O
H 0.469 1.038 -1.418
H 3.475 0.782 -0.687
C 1.625 0.972 0.420
N -1.725 -1.632 -1.011
H -4.000 -1.127 0.363
C 0.891 1.725 -0.684
H 1.580 2.390 -1.206
H 3.282 -0.424 0.588
C -1.278 -0.687 -0.110
H 1.426 2.580 1.862
C 2.753 0.139 -0.184
H 0.073 2.318 -0.278
N -0.025 -0.928 0.390
H 2.732 1.447 2.229
H -3.314 -0.593 -1.806
C 2.211 1.965 1.421
H 2.924 2.627 0.930
H 2.376 -0.566 -0.928
H 0.541 -1.597 -0.101
C 0.656 0.066 1.192
O -1.954 0.278 0.206
H -3.981 -2.734 0.055
H -3.263 -2.312 -2.193
C -3.131 -1.582 -1.398
H -1.319 -2.549 -0.929
H -0.121 0.672 1.655
N -4.108 -1.823 -0.363
H 1.205 -0.446 1.986
SMILES: CC(C)(C)CNC(=O)NCN

17
C6H7N3O
H 1.857 2.342 -1.220
C 0.611 -1.443 -0.989
O -0.084 2.577 1.183
N 1.006 -0.194 -0.688
C 1.895 2.388 -0.133
N -0.989 0.075 0.594
C -1.366 -1.163 0.279
C -0.567 -1.985 -0.535
H 2.067 3.406 0.202
N -2.574 -1.573 0.752
C 0.173 0.489 0.091
H 1.277 -2.018 -1.619
H 2.713 1.739 0.175
H -0.866 -2.989 -0.796
H -2.776 -2.554 0.780
H -2.978 -1.000 1.472
C 0.600 1.900 0.453
SMILES: CC(=O)c1nccc(N)n1

23
C9H12N2
C -0.907 0.311 -0.478
C -1.282 1.030 -1.609
H -3.596 0.457 1.697
N 0.873 0.757 -2.612
H -1.677 -0.924 1.127
H 1.820 0.599 1.855
H 1.932 -2.325 -0.367
C 0.414 -0.171 -0.426
C -0.371 1.235 -2.635
H 0.063 0.500 2.070
C -2.911 0.760 0.920
H 2.256 -0.301 -1.535
H -0.655 1.790 -3.519
C 2.038 -1.704 0.519
H 1.104 -0.743 2.771
H 2.954 -1.105 0.426
N 0.847 -0.897 0.707
C 0.964 -0.086 1.914
C -1.865 -0.003 0.590
H -2.297 1.389 -1.711
C 1.242 0.075 -1.525
H -3.100 1.708 0.433
H 2.151 -2.353 1.386
SMILES: C=Cc1ccncc1N(C)C